Vibrations (computed, isolated molecules, harmonic)

FC(F)c1c[nH]c2ccccc12, C9H7F2N:

Vibrational wavenumbers, cm⁻¹: 41, 100, 122, 218, 227, 352, 390, 428, 441, 478, 539, 569, 587, 649, 656, 754, 760, 776, 807, 828, 861, 896, 952, 989, 1032, 1070, 1087, 1111, 1118, 1159, 1172, 1254, 1283, 1316, 1367, 1369, 1396, 1431, 1461, 1493, 1532, 1612, 1633, 1674, 3097, 3184, 3192, 3203, 3212, 3255, 3692
Zero-point energy: 375.8 kJ/mol
Entropy at 298.15 K (vibrations below 60 cm^-1 counted as 60): 400.5 J/(mol K)
Rotational constants (GHz): 1.701, 0.739, 0.567

Fc1c[nH]c2ccccc12, C8H6FN:

Vibrational wavenumbers, cm⁻¹: 166, 215, 244, 263, 395, 426, 498, 547, 579, 584, 602, 724, 748, 766, 776, 779, 855, 885, 949, 985, 1029, 1094, 1098, 1151, 1170, 1262, 1267, 1329, 1375, 1390, 1470, 1491, 1534, 1615, 1641, 1673, 3183, 3192, 3202, 3212, 3283, 3700
Zero-point energy: 319.1 kJ/mol
Entropy at 298.15 K (vibrations below 60 cm^-1 counted as 60): 353.0 J/(mol K)
Rotational constants (GHz): 2.678, 1.254, 0.854

N#Cc1ccc(-c2c[nH]c3ccccc23)cc1, C15H10N2:

Vibrational wavenumbers, cm⁻¹: 44, 60, 71, 128, 152, 215, 227, 250, 293, 350, 405, 411, 431, 468, 497, 530, 550, 554, 584, 586, 634, 653, 662, 741, 753, 772, 779, 789, 818, 853, 860, 864, 891, 951, 976, 980, 987, 994, 1034, 1039, 1115, 1126, 1134, 1163, 1174, 1199, 1224, 1263, 1283, 1298, 1330, 1347, 1365, 1384, 1435, 1459, 1492, 1528, 1539, 1594, 1604, 1625, 1659, 1669, 2277, 3183, 3188, 3190, 3196, 3201, 3208, 3210, 3211, 3256, 3691
Zero-point energy: 548.2 kJ/mol
Entropy at 298.15 K (vibrations below 60 cm^-1 counted as 60): 472.8 J/(mol K)
Rotational constants (GHz): 1.433, 0.232, 0.204

NCc1c[nH]c2ccccc12, C9H10N2:

Vibrational wavenumbers, cm⁻¹: 74, 107, 175, 220, 231, 280, 351, 428, 433, 462, 538, 577, 589, 647, 719, 751, 767, 779, 814, 856, 880, 897, 920, 945, 983, 1031, 1079, 1096, 1107, 1142, 1160, 1178, 1257, 1274, 1322, 1364, 1378, 1381, 1402, 1456, 1492, 1496, 1527, 1600, 1626, 1668, 1669, 3046, 3092, 3173, 3182, 3194, 3207, 3249, 3492, 3572, 3693
Zero-point energy: 460.7 kJ/mol
Entropy at 298.15 K (vibrations below 60 cm^-1 counted as 60): 393.7 J/(mol K)
Rotational constants (GHz): 2.009, 0.941, 0.671

Nc1ccc(-c2c[nH]c3ccccc23)cc1, C14H12N2:

Vibrational wavenumbers, cm⁻¹: 48, 65, 77, 162, 213, 222, 266, 275, 316, 349, 384, 418, 429, 431, 486, 526, 573, 584, 586, 632, 642, 659, 676, 737, 751, 772, 780, 809, 831, 836, 850, 858, 891, 948, 955, 975, 979, 985, 1032, 1035, 1091, 1109, 1130, 1144, 1162, 1172, 1198, 1262, 1282, 1303, 1305, 1341, 1351, 1364, 1383, 1448, 1470, 1491, 1527, 1547, 1606, 1618, 1631, 1658, 1668, 1677, 3168, 3169, 3179, 3186, 3186, 3192, 3197, 3206, 3255, 3563, 3664, 3695
Zero-point energy: 596.0 kJ/mol
Entropy at 298.15 K (vibrations below 60 cm^-1 counted as 60): 462.2 J/(mol K)
Rotational constants (GHz): 1.456, 0.286, 0.246

O=[N+]([O-])c1ccc(-c2c[nH]c3ccccc23)cc1, C14H10N2O2:

Vibrational wavenumbers, cm⁻¹: 38, 48, 67, 73, 139, 193, 219, 239, 260, 313, 365, 416, 421, 431, 476, 480, 516, 530, 580, 585, 629, 639, 652, 707, 733, 753, 762, 776, 781, 820, 852, 860, 866, 880, 891, 951, 980, 986, 988, 1000, 1034, 1035, 1115, 1120, 1130, 1138, 1164, 1174, 1199, 1263, 1283, 1308, 1337, 1348, 1363, 1382, 1385, 1433, 1460, 1492, 1526, 1531, 1578, 1598, 1622, 1648, 1650, 1669, 3183, 3189, 3192, 3199, 3203, 3210, 3233, 3234, 3255, 3688
Zero-point energy: 559.1 kJ/mol
Entropy at 298.15 K (vibrations below 60 cm^-1 counted as 60): 489.5 J/(mol K)
Rotational constants (GHz): 1.287, 0.192, 0.171